Computed reaction enthalpies from bond strengths (isolated molecules, 298.15 K, bond dissociation enthalpies in kcal/mol, machine-learned potential, ±0.5 kcal/mol)

COP(=O)(OC)OCO + F (hydrogen fluoride) → CF (fluoromethane) + COP(=O)(O)OCO: ΔH 2.8 kcal/mol
  broken: C-O in COP(=O)(OC)OCO 93.5, F-H in F (hydrogen fluoride) 136.3
  formed: C-F in CF (fluoromethane) 110.3, O-H in COP(=O)(O)OCO 116.7